# Conformers (computed, isolated molecules, atoms numbered as in the SMILES, hydrogens last, from a machine-learned potential, ±0.004 eV)

## CC(C)n1cncc1NCc1ccc(N(N)B(O)O)cc1

conformer: shape, relative energy (eV)
1: C1-C2-N4-C5 31°; C7-C8-N9-C10 -3°; C8-N9-C10-C11 178°; N9-C10-C11-C12 -119°; C13-C14-N15-N16 1°, 0.000
2: C1-C2-N4-C5 66°; C7-C8-N9-C10 -90°; C8-N9-C10-C11 178°; N9-C10-C11-C12 59°; C13-C14-N15-N16 177°, 0.004
3: C1-C2-N4-C5 108°; C7-C8-N9-C10 -5°; C8-N9-C10-C11 178°; N9-C10-C11-C12 60°; C13-C14-N15-N16 -2°, 0.028
4: C1-C2-N4-C5 -52°; C7-C8-N9-C10 85°; C8-N9-C10-C11 180°; N9-C10-C11-C12 -69°; C13-C14-N15-N16 32°, 0.137
5: C1-C2-N4-C5 95°; C7-C8-N9-C10 82°; C8-N9-C10-C11 69°; N9-C10-C11-C12 93°; C13-C14-N15-N16 36°, 0.263

## CC(C)n1cnnc1C(F)F

1: C1-C2-N4-C5 62°; N7-C8-C9-F10 121°, 0.000
2: C1-C2-N4-C5 136°; N7-C8-C9-F10 131°, 0.075
3: C1-C2-N4-C5 45°; N7-C8-C9-F10 8°, 0.188
4: C1-C2-N4-C5 137°; N7-C8-C9-F10 11°, 0.234